**Conformers (computed, isolated molecules, atoms numbered as in the SMILES, hydrogens last, ±0.004 eV)**

**C[S@](=O)C[C@@H](C#N)c1ccc(N)cc1**

{"conformer": "1", "shape": "C1-S2-C4-C5 87°; S2-C4-C5-C6 163°; C4-C5-C8-C9 -70°; C10-C11-N12-H23 -157°", "delta_e_ev": 0.000}
{"conformer": "2", "shape": "C1-S2-C4-C5 173°; S2-C4-C5-C6 69°; C4-C5-C8-C9 -92°; C10-C11-N12-H23 -156°", "delta_e_ev": 0.010}
{"conformer": "3", "shape": "C1-S2-C4-C5 173°; S2-C4-C5-C6 70°; C4-C5-C8-C9 -98°; C10-C11-N12-H23 157°", "delta_e_ev": 0.017}
{"conformer": "4", "shape": "C1-S2-C4-C5 -95°; S2-C4-C5-C6 -65°; C4-C5-C8-C9 -97°; C10-C11-N12-H23 -25°", "delta_e_ev": 0.099}

**C[S@](=O)C[C@H](C#N)c1ccc([N+](=O)[O-])cc1**

{"conformer": "1", "shape": "C1-S2-C4-C5 163°; S2-C4-C5-C6 -174°; C4-C5-C8-C9 83°; C10-C11-N12-O13 179°", "delta_e_ev": 0.000}
{"conformer": "2", "shape": "C1-S2-C4-C5 68°; S2-C4-C5-C6 -99°; C4-C5-C8-C9 -73°; C10-C11-N12-O13 -178°", "delta_e_ev": 0.025}
{"conformer": "3", "shape": "C1-S2-C4-C5 -167°; S2-C4-C5-C6 69°; C4-C5-C8-C9 -73°; C10-C11-N12-O13 -178°", "delta_e_ev": 0.150}

**C[S@](=O)C[C@H](F)C#N**

{"conformer": "1", "shape": "C1-S2-C4-C5 74°; S2-C4-C5-F6 -81°", "delta_e_ev": 0.000}
{"conformer": "2", "shape": "C1-S2-C4-C5 171°; S2-C4-C5-F6 -170°", "delta_e_ev": 0.044}
{"conformer": "3", "shape": "C1-S2-C4-C5 -80°; S2-C4-C5-F6 67°", "delta_e_ev": 0.122}
{"conformer": "4", "shape": "C1-S2-C4-C5 -99°; S2-C4-C5-F6 -173°", "delta_e_ev": 0.124}
{"conformer": "5", "shape": "C1-S2-C4-C5 -57°; S2-C4-C5-F6 -51°", "delta_e_ev": 0.148}

**C[S@](=O)C[C@@H](F)C#N**

{"conformer": "1", "shape": "C1-S2-C4-C5 169°; S2-C4-C5-F6 68°", "delta_e_ev": 0.000}
{"conformer": "2", "shape": "C1-S2-C4-C5 73°; S2-C4-C5-F6 151°", "delta_e_ev": 0.037}
{"conformer": "3", "shape": "C1-S2-C4-C5 -86°; S2-C4-C5-F6 68°", "delta_e_ev": 0.079}
{"conformer": "4", "shape": "C1-S2-C4-C5 -92°; S2-C4-C5-F6 -59°", "delta_e_ev": 0.128}

**CS[C@H](C#N)CC=O**

{"conformer": "1", "shape": "C1-S2-C3-C4 -57°; S2-C3-C6-C7 -167°; C3-C6-C7-O8 6°", "delta_e_ev": 0.000}
{"conformer": "2", "shape": "C1-S2-C3-C4 48°; S2-C3-C6-C7 -74°; C3-C6-C7-O8 -13°", "delta_e_ev": 0.009}
{"conformer": "3", "shape": "C1-S2-C3-C4 -65°; S2-C3-C6-C7 -81°; C3-C6-C7-O8 -14°", "delta_e_ev": 0.013}
{"conformer": "4", "shape": "C1-S2-C3-C4 56°; S2-C3-C6-C7 -164°; C3-C6-C7-O8 8°", "delta_e_ev": 0.017}
{"conformer": "5", "shape": "C1-S2-C3-C4 -56°; S2-C3-C6-C7 62°; C3-C6-C7-O8 -142°", "delta_e_ev": 0.060}

**CS[C@H](C#N)CCC(C)=O**

{"conformer": "1", "shape": "C1-S2-C3-C4 -61°; S2-C3-C6-C7 179°; C3-C6-C7-C8 67°; C6-C7-C8-C9 180°", "delta_e_ev": 0.000}
{"conformer": "2", "shape": "C1-S2-C3-C4 55°; S2-C3-C6-C7 179°; C3-C6-C7-C8 65°; C6-C7-C8-C9 -176°", "delta_e_ev": 0.005}
{"conformer": "3", "shape": "C1-S2-C3-C4 61°; S2-C3-C6-C7 -52°; C3-C6-C7-C8 -62°; C6-C7-C8-C9 172°", "delta_e_ev": 0.015}
{"conformer": "4", "shape": "C1-S2-C3-C4 -57°; S2-C3-C6-C7 -55°; C3-C6-C7-C8 -60°; C6-C7-C8-C9 169°", "delta_e_ev": 0.020}
{"conformer": "5", "shape": "C1-S2-C3-C4 -60°; S2-C3-C6-C7 64°; C3-C6-C7-C8 177°; C6-C7-C8-C9 179°", "delta_e_ev": 0.044}